## Reaction energies (calculated, gas phase, 298.15 K, from a machine-learned potential, ±0.8 kcal/mol)

| reaction | type | heat of reaction (kcal/mol) | ΔG (kcal/mol) |
| --- | --- | --- | --- |
| CC(=O)OCC(C)OC(C)=O + ClCl → CC(=O)OCC(CCl)OC(C)=O + Cl | chlorination of a saturated carbon | -26.2 | -25.6 |
| COC(=O)CS(=O)(=O)NCN(C)C + C → CCS(=O)(=O)NCN(C)C + COC=O | exchange of groups with methane | 5.9 | 3.6 |
| NN=Cc1ccc(C(F)(F)F)cc1 + O[N+](=O)[O-] → NN=Cc1ccc(C(F)(F)F)cc1[N+](=O)[O-] + O | nitration of the aromatic ring with nitric acid | -25.4 | -23.8 |